## Computed conformers (gas phase, atoms numbered as in the SMILES, hydrogens last, ±0.004 eV)

### N#CC[C@H](Cc1ccc(F)cc1)N=O

conformer: shape | ΔE (eV)
1: C2-C3-C4-C5 -59°; C3-C4-C5-C6 -53°; C4-C5-C6-C7 97°; C3-C4-N13-O14 1° | 0.000
2: C2-C3-C4-C5 50°; C3-C4-C5-C6 61°; C4-C5-C6-C7 76°; C3-C4-N13-O14 1° | 0.029
3: C2-C3-C4-C5 51°; C3-C4-C5-C6 59°; C4-C5-C6-C7 77°; C3-C4-N13-O14 -146° | 0.061
4: C2-C3-C4-C5 -60°; C3-C4-C5-C6 -48°; C4-C5-C6-C7 -80°; C3-C4-N13-O14 -125° | 0.081
5: C2-C3-C4-C5 -176°; C3-C4-C5-C6 63°; C4-C5-C6-C7 -105°; C3-C4-N13-O14 -143° | 0.099

### Cc1ccc(/C=C(/O)CS(C)(=O)=O)cc1

1: C4-C5-C6-C7 -51°; C6-C7-O8-H22 150°; C6-C7-C9-S10 -117°; C7-C9-S10-C11 64°; hydrogen bond O8-H···O13 1.94 Å | 0.000
2: C4-C5-C6-C7 -134°; C6-C7-O8-H22 150°; C6-C7-C9-S10 -118°; C7-C9-S10-C11 -171°; hydrogen bond O8-H···O12 2.00 Å | 0.058
3: C4-C5-C6-C7 -132°; C6-C7-O8-H22 150°; C6-C7-C9-S10 -118°; C7-C9-S10-C11 -171°; hydrogen bond O8-H···O12 2.00 Å | 0.060

### Cc1ccc(/C=C(\O)CS(C)(=O)=O)cc1

1: C4-C5-C6-C7 -177°; C6-C7-O8-H22 159°; C6-C7-C9-S10 -123°; C7-C9-S10-C11 61°; hydrogen bond O8-H···O12 1.90 Å | 0.000
2: C4-C5-C6-C7 136°; C6-C7-O8-H22 -3°; C6-C7-C9-S10 86°; C7-C9-S10-C11 54° | 0.120
3: C4-C5-C6-C7 3°; C6-C7-O8-H22 154°; C6-C7-C9-S10 -122°; C7-C9-S10-C11 -170°; hydrogen bond O8-H···O12 1.92 Å | 0.121
4: C4-C5-C6-C7 -46°; C6-C7-O8-H22 -4°; C6-C7-C9-S10 -107°; C7-C9-S10-C11 -73° | 0.124
5: C4-C5-C6-C7 -134°; C6-C7-O8-H22 4°; C6-C7-C9-S10 107°; C7-C9-S10-C11 73° | 0.126

### COc1ccc(BCC(F)F)cc1

1: C1-O2-C3-C4 180°; C5-C6-B7-C8 -3°; C6-B7-C8-C9 157°; B7-C8-C9-F10 178° | 0.000
2: C1-O2-C3-C4 180°; C5-C6-B7-C8 -175°; C6-B7-C8-C9 -156°; B7-C8-C9-F10 65° | 0.004
3: C1-O2-C3-C4 0°; C5-C6-B7-C8 175°; C6-B7-C8-C9 -73°; B7-C8-C9-F10 -179° | 0.083
4: C1-O2-C3-C4 0°; C5-C6-B7-C8 5°; C6-B7-C8-C9 73°; B7-C8-C9-F10 61° | 0.089

### CONc1nnnc(S[C@H](C#N)C(=O)O)c1OC(F)(F)F

1: C1-O2-N3-C4 -99°; O2-N3-C4-N5 26°; N7-C8-S9-C10 5°; C8-S9-C10-C11 -174°; S9-C10-C13-O14 16° | 0.000
2: C1-O2-N3-C4 123°; O2-N3-C4-N5 150°; N7-C8-S9-C10 -7°; C8-S9-C10-C11 -73°; S9-C10-C13-O14 4° | 0.051
3: C1-O2-N3-C4 -122°; O2-N3-C4-N5 -151°; N7-C8-S9-C10 5°; C8-S9-C10-C11 71°; S9-C10-C13-O14 155° | 0.070
4: C1-O2-N3-C4 -148°; O2-N3-C4-N5 -145°; N7-C8-S9-C10 -1°; C8-S9-C10-C11 -176°; S9-C10-C13-O14 -159° | 0.073
5: C1-O2-N3-C4 149°; O2-N3-C4-N5 147°; N7-C8-S9-C10 -7°; C8-S9-C10-C11 -80°; S9-C10-C13-O14 105° | 0.099